Distorted molecules, calculated forces (eV/Å, ±0.009) and positions (Å). Atoms in the order of the SMILES, hydrogens last

**O=C(CC(=O)c1ccco1)Cc1ccccc1**

Energy above the relaxed shape: 6.817 eV

atom,Fx (eV/Å),Fy (eV/Å),Fz (eV/Å),x (Å),y (Å),z (Å)
O1,-3.436,4.356,-1.901,2.740,-1.530,-1.064
C2,3.878,-8.836,2.849,1.896,-0.579,-1.503
C3,0.569,7.890,-0.030,2.206,0.754,-1.365
C4,0.212,-1.785,1.735,0.959,1.672,-0.825
O5,-0.215,0.647,-1.339,0.220,2.342,-1.482
C6,-3.269,0.856,0.445,0.709,1.535,0.633
C7,0.314,3.142,-10.533,-0.454,1.859,1.535
C8,3.236,-2.320,1.129,-0.251,1.457,2.740
C9,7.068,-4.505,2.931,0.915,0.800,2.586
O10,-1.058,0.223,3.062,1.534,0.788,1.334
C11,2.947,-3.595,-2.203,0.609,-1.041,-2.071
C12,-2.817,0.744,4.549,-0.435,-1.133,-1.136
C13,1.802,-3.011,0.372,-0.273,-1.714,0.111
C14,-3.241,5.885,-6.378,-1.322,-1.791,1.061
C15,5.479,-0.902,-3.826,-2.543,-1.023,0.941
C16,-7.269,-1.048,9.236,-2.537,-0.327,-0.342
C17,9.554,-0.179,-12.592,-1.674,-0.426,-1.189
H18,-0.194,-1.200,1.670,2.388,1.289,-2.396
H19,-0.749,-1.381,-1.235,3.024,1.109,-0.645
H20,-0.334,0.118,1.059,-1.217,2.355,0.933
H21,-2.072,0.378,2.987,-0.682,1.533,3.634
H22,-2.997,1.908,-1.787,1.736,0.198,3.330
H23,-0.203,2.393,0.799,0.806,-2.133,-2.525
H24,-1.331,1.397,-2.142,0.486,-0.378,-2.845
H25,-2.283,2.094,-0.572,0.689,-2.426,0.340
H26,1.653,-4.570,7.387,-1.083,-2.259,1.822
H27,-1.724,0.032,1.584,-3.325,-1.016,1.596
H28,-2.655,1.721,-0.510,-3.399,0.125,-0.615
H29,-0.866,-0.451,3.256,-1.695,0.001,-2.359

**CP(C)CC(=O)CC=O**

Energy above the relaxed shape: 0.368 eV

atom,Fx (eV/Å),Fy (eV/Å),Fz (eV/Å),x (Å),y (Å),z (Å)
C1,-1.317,-0.779,-1.816,0.606,0.878,-2.215
P2,0.841,0.106,0.071,0.996,-0.351,-0.938
C3,0.684,-0.045,-0.570,0.650,-1.878,-1.835
C4,-1.048,1.389,0.732,-0.536,-0.300,0.038
C5,0.561,-1.221,-0.364,-0.562,1.013,0.881
O6,-0.159,0.124,-0.072,-1.076,2.034,0.508
C7,-1.185,0.528,-0.578,0.176,0.909,2.234
C8,0.032,-3.144,2.092,-0.781,0.240,3.168
O9,-0.178,3.484,-0.986,-0.757,-1.000,3.411
H10,1.423,0.185,0.762,-0.391,0.658,-2.752
H11,-0.226,-0.249,0.369,1.392,0.948,-2.986
H12,-0.073,1.010,0.604,0.507,1.845,-1.799
H13,0.188,0.116,0.003,1.377,-2.040,-2.628
H14,0.059,-0.640,0.625,0.714,-2.718,-1.185
H15,-0.989,0.104,-0.350,-0.308,-1.877,-2.296
H16,0.306,-0.182,0.255,-1.425,-0.275,-0.617
H17,-0.018,0.028,-0.156,-0.557,-1.151,0.725
H18,0.119,0.002,0.093,0.376,1.925,2.559
H19,0.505,-0.380,0.088,1.061,0.325,2.092
H20,0.472,-0.434,-0.805,-1.494,0.883,3.764

**COCC(=O)OC(=O)CC(C)=O**

Energy above the relaxed shape: 4.075 eV

atom,Fx (eV/Å),Fy (eV/Å),Fz (eV/Å),x (Å),y (Å),z (Å)
C1,-2.030,9.392,-10.971,2.316,0.592,-0.060
O2,-0.581,-3.467,1.801,1.615,-0.153,-1.005
C3,-1.073,5.237,-1.312,1.173,0.307,-2.174
C4,3.678,0.878,2.606,-0.210,-0.269,-2.657
O5,-1.301,-0.213,-3.269,-0.486,-0.311,-3.777
O6,-1.065,0.318,0.355,-0.927,-0.803,-1.664
C7,0.395,-5.868,-0.209,-0.982,-0.107,-0.457
O8,-0.159,4.667,0.085,-1.022,1.026,-0.307
C9,2.217,-4.153,2.114,-1.005,-1.160,0.588
C10,-4.415,0.676,-2.903,-0.812,-0.605,2.020
C11,9.288,5.126,3.146,-2.082,0.011,2.585
O12,3.874,0.008,2.113,0.245,-0.552,2.490
H13,2.533,-4.988,7.541,2.671,0.128,0.646
H14,-1.337,-0.666,1.427,3.252,1.011,-0.674
H15,1.139,-1.819,1.088,1.690,1.585,0.021
H16,-0.167,-0.808,-0.108,1.915,0.348,-2.979
H17,0.139,-2.909,0.123,0.970,1.567,-2.118
H18,-2.629,2.694,-0.595,-0.026,-2.001,0.543
H19,0.590,1.122,-0.387,-1.882,-1.871,0.571
H20,-0.758,-1.304,-1.576,-1.752,0.549,3.579
H21,-1.445,2.463,-2.570,-2.324,0.792,2.009
H22,-6.894,-6.385,1.501,-2.709,-0.637,2.753

**OB(O)C/N=C/c1cccs1**

Energy above the relaxed shape: 1.150 eV

atom,Fx (eV/Å),Fy (eV/Å),Fz (eV/Å),x (Å),y (Å),z (Å)
O1,0.128,-2.597,-0.289,3.548,2.480,1.290
B2,1.472,0.836,-0.307,2.306,1.889,1.270
O3,-3.474,-0.252,0.190,1.260,2.687,1.414
C4,-0.926,-1.065,-1.723,2.110,0.368,1.032
N5,2.788,0.386,0.315,0.589,0.146,0.780
C6,-1.823,-1.468,-1.542,0.357,-0.570,-0.228
C7,1.432,3.164,4.689,-1.039,-0.923,-0.609
C8,1.017,-1.087,-3.139,-1.444,-1.702,-1.563
C9,-4.463,-1.608,-0.700,-2.796,-1.744,-1.707
C10,-1.449,2.238,2.277,-3.472,-1.158,-0.701
S11,0.829,-1.436,-1.852,-2.400,-0.288,0.404
H12,-0.305,1.688,0.270,3.584,3.399,1.405
H13,2.139,1.134,0.090,0.384,2.160,1.364
H14,-1.159,0.687,1.568,2.765,-0.068,0.168
H15,0.328,-0.383,0.300,2.306,-0.162,1.949
H16,0.238,0.609,0.749,1.056,-1.076,-0.935
H17,0.596,-0.387,-0.141,-0.808,-2.087,-2.328
H18,1.114,0.227,0.144,-3.441,-2.284,-2.427
H19,1.514,-0.686,-0.897,-4.564,-0.982,-0.449

**N=C(S)C[C@H]1CO1**

Energy above the relaxed shape: 1.045 eV

atom,Fx (eV/Å),Fy (eV/Å),Fz (eV/Å),x (Å),y (Å),z (Å)
N1,2.156,-3.654,-1.181,0.622,-2.371,1.142
C2,0.459,-0.333,-0.451,0.806,-1.331,0.434
S3,-0.098,0.017,0.088,1.902,-1.303,-0.962
C4,-0.058,-0.036,0.106,0.095,-0.052,0.786
C5,-0.016,-0.012,-0.043,-0.844,0.418,-0.290
C6,-0.004,-0.001,-0.009,-1.122,1.840,-0.470
O7,-0.001,-0.013,0.020,-0.255,1.148,-1.375
H8,-2.459,3.999,1.436,1.318,-3.404,0.691
H9,0.030,0.025,-0.029,1.564,-0.086,-1.406
H10,-0.024,0.030,0.031,-0.465,-0.247,1.699
H11,0.008,-0.026,0.010,0.828,0.734,0.977
H12,0.002,-0.004,0.003,-1.597,-0.295,-0.608
H13,0.003,-0.002,0.007,-2.065,2.153,-0.897
H14,0.001,0.010,0.008,-0.626,2.555,0.174

**C#CCC1=C[C@H](CC=C)C1**

Energy above the relaxed shape: 0.522 eV

atom,Fx (eV/Å),Fy (eV/Å),Fz (eV/Å),x (Å),y (Å),z (Å)
C1,-0.182,2.420,-1.060,2.304,-3.961,-0.090
C2,0.038,-3.175,1.171,2.204,-2.844,-0.601
C3,-0.922,0.165,0.918,1.989,-1.535,-1.163
C4,0.288,1.192,-1.677,1.133,-0.694,-0.254
C5,-0.153,-3.349,1.665,0.496,-0.812,0.895
C6,-1.371,2.685,2.522,-0.055,0.541,0.869
C7,-0.837,-0.570,-1.035,-1.575,0.724,0.811
C8,1.031,-1.996,-0.128,-2.055,2.169,0.624
C9,-0.246,-0.218,0.338,-2.657,2.591,-0.477
C10,2.312,-0.293,-2.320,0.640,0.779,-0.420
H11,0.036,-0.085,0.020,2.410,-4.915,0.360
H12,1.067,0.695,-0.373,2.933,-1.066,-1.238
H13,-0.067,-0.043,-0.231,1.543,-1.586,-2.148
H14,0.035,1.548,-0.757,0.401,-1.730,1.566
H15,-0.417,-0.756,-0.781,0.341,1.221,1.693
H16,-0.135,0.097,0.298,-2.001,0.290,1.711
H17,0.535,0.816,0.812,-1.989,0.076,-0.032
H18,-0.047,0.549,0.331,-1.775,2.828,1.416
H19,0.129,-0.250,-0.140,-2.962,1.943,-1.277
H20,-0.269,1.034,-0.276,-2.966,3.597,-0.524
H21,-0.141,-0.029,0.448,0.042,0.948,-1.327
H22,-0.684,-0.439,0.253,1.478,1.520,-0.450

**FC(F)[C@H]1COOO1**

Energy above the relaxed shape: 2.033 eV

atom,Fx (eV/Å),Fy (eV/Å),Fz (eV/Å),x (Å),y (Å),z (Å)
F1,-1.836,-2.680,1.320,0.036,0.954,-2.060
C2,9.657,0.320,-2.306,-0.573,-0.263,-1.314
F3,-1.167,1.217,0.397,-0.436,-1.332,-2.138
C4,-5.435,2.734,2.394,0.483,-0.474,-0.158
C5,1.842,2.134,-1.142,0.421,0.750,0.833
O6,1.873,-0.050,1.046,-0.248,0.414,2.036
O7,0.206,0.163,-1.642,-1.031,-0.709,1.717
O8,1.057,-2.963,-0.285,-0.219,-1.380,0.720
H9,-4.453,0.872,0.945,-1.456,0.003,-0.970
H10,0.456,-1.043,-0.407,1.499,-0.676,-0.386
H11,-2.036,-1.066,1.020,1.513,1.183,0.889
H12,-0.166,0.362,-1.341,-0.170,1.589,0.526

**C[S@](=O)C[C@H](N)c1ccc(N)cc1**

Energy above the relaxed shape: 6.229 eV

atom,Fx (eV/Å),Fy (eV/Å),Fz (eV/Å),x (Å),y (Å),z (Å)
C1,-2.881,-2.294,1.996,-4.220,1.217,-0.572
S2,1.752,-1.007,-14.028,-3.370,-0.231,0.033
O3,-3.548,-1.159,14.013,-3.811,-0.331,1.272
C4,0.149,4.463,3.131,-1.700,0.251,-0.140
C5,-2.429,-2.685,-1.647,-0.757,-0.655,0.647
N6,1.225,0.887,-0.350,-0.868,-0.523,2.059
C7,4.512,6.542,1.872,0.584,-0.562,0.200
C8,-2.721,-8.879,-4.929,1.296,-1.197,-0.674
C9,1.125,10.049,6.770,2.534,-1.276,-1.252
C10,-0.482,-1.789,-0.314,3.294,-0.010,-0.768
N11,-6.216,-1.051,-2.006,4.656,0.224,-1.248
C12,-0.627,-9.172,-6.995,2.666,0.906,0.293
C13,-5.305,0.771,4.263,1.412,0.613,0.565
H14,1.166,1.036,-4.051,-3.904,1.369,-1.501
H15,-0.047,1.482,0.997,-3.920,1.972,0.084
H16,2.615,0.520,0.349,-5.384,0.981,-0.591
H17,0.128,-0.124,-0.734,-1.450,0.352,-1.171
H18,0.717,-2.311,-1.165,-1.730,1.370,0.369
H19,0.338,0.708,0.554,-1.101,-1.686,0.264
H20,-0.455,-0.069,0.278,-0.247,-1.189,2.495
H21,-1.393,-0.453,1.180,-1.820,-0.619,2.263
H22,0.834,1.316,0.597,0.670,-2.120,-1.088
H23,1.611,-3.354,-4.084,2.867,-1.801,-1.989
H24,3.342,2.029,3.129,4.996,0.732,-0.552
H25,1.757,-1.026,-0.053,4.944,-0.669,-1.510
H26,4.021,6.692,2.617,3.125,1.664,0.577
H27,0.808,-1.120,-1.384,0.904,1.316,1.344